Deprotonation enthalpies, calculated (isolated molecules, 298.15 K, from a machine-learned potential, ±0.02 eV)

C#CC1CN(CO)CCO1:

ion formed	atom	deprotonation enthalpy (eV)
C#CC1CN(C[O-])CCO1	O	15.785
[C-]#CC1CN(CO)CCO1	C	16.159

C#CC1CN(Cc2ccccc2)CCO1:

ion formed	atom	deprotonation enthalpy (eV)
[C-]#CC1CN(Cc2ccccc2)CCO1	C	16.178

C#CC1CN(F)CCO1:

ion formed	atom	deprotonation enthalpy (eV)
[C-]#CC1CN(F)CCO1	C	16.021

C#CC1CN(OC(C)=O)CCO1:

ion formed	atom	deprotonation enthalpy (eV)
C#CC1CN(OC([CH2-])=O)CCO1	C	15.847
[C-]#CC1CN(OC(C)=O)CCO1	C	15.882

C#CC1CN(OC)CCO1:

ion formed	atom	deprotonation enthalpy (eV)
[C-]#CC1CN(OC)CCO1	C	16.189

C#CC1CN(S(C)(=O)=O)CCO1:

ion formed	atom	deprotonation enthalpy (eV)
C#CC1CN(S([CH2-])(=O)=O)CCO1	C	15.675
[C-]#CC1CN(S(C)(=O)=O)CCO1	C	15.890